**Conformers, computed (gas phase, atoms numbered as in the SMILES, hydrogens last, ±0.1 kcal/mol)**

CC#CCO/C=C/OC:

conformer	shape	ΔE (kcal/mol)
1	C3-C4-O5-C6 -63°; C4-O5-C6-C7 -131°; C6-C7-O8-C9 -2°	0.00
2	C3-C4-O5-C6 72°; C4-O5-C6-C7 -3°; C6-C7-O8-C9 0°	0.10
3	C3-C4-O5-C6 72°; C4-O5-C6-C7 -4°; C6-C7-O8-C9 0°	0.12
4	C3-C4-O5-C6 -180°; C4-O5-C6-C7 0°; C6-C7-O8-C9 0°	0.50
5	C3-C4-O5-C6 72°; C4-O5-C6-C7 -1°; C6-C7-O8-C9 133°	0.88

19
CC#CCO/C=C/OC conformer 1, 0.00 kcal/mol
C -3.444 -1.246 -0.292
C -2.524 -0.137 -0.058
C -1.771 0.785 0.134
C -0.848 1.899 0.369
O 0.308 1.853 -0.456
C 1.088 0.741 -0.229
C 2.400 0.909 -0.051
O 3.334 -0.064 0.086
C 2.833 -1.385 0.074
H -4.213 -0.965 -1.008
H -2.910 -2.110 -0.684
H -3.931 -1.541 0.636
H -0.550 1.915 1.421
H -1.335 2.842 0.134
H 0.581 -0.213 -0.262
H 2.834 1.897 -0.033
H 3.688 -2.041 0.193
H 2.330 -1.599 -0.871
H 2.131 -1.541 0.897

19
CC#CCO/C=C/OC conformer 2, 0.10 kcal/mol
C 0.559 -2.729 -2.378
C 0.315 -1.312 -2.124
C 0.109 -0.145 -1.901
C -0.148 1.271 -1.626
O -1.138 1.483 -0.636
C -0.785 1.192 0.655
C 0.379 0.672 1.059
O 0.726 0.407 2.351
C -0.248 0.720 3.322
H 1.460 -2.862 -2.974
H 0.688 -3.266 -1.440
H -0.276 -3.174 -2.916
H -0.532 1.756 -2.519
H 0.780 1.771 -1.334
H -1.587 1.443 1.329
H 1.168 0.387 0.381
H 0.183 0.461 4.284
H -1.161 0.141 3.162
H -0.492 1.785 3.304

19
CC#CCO/C=C/OC conformer 3, 0.12 kcal/mol
C 1.960 -1.488 2.720
C 0.816 -0.696 2.279
C -0.120 -0.035 1.904
C -1.254 0.773 1.447
O -0.917 1.692 0.425
C -0.668 1.166 -0.815
C -0.649 -0.133 -1.132
O -0.421 -0.645 -2.376
C -0.186 0.303 -3.394
H 2.060 -2.391 2.120
H 2.878 -0.913 2.627
H 1.846 -1.780 3.762
H -1.625 1.383 2.266
H -2.066 0.123 1.106
H -0.485 1.953 -1.528
H -0.796 -0.921 -0.412
H -0.030 -0.260 -4.308
H 0.701 0.901 -3.175
H -1.045 0.968 -3.515

19
CC#CCO/C=C/OC conformer 4, 0.50 kcal/mol
C -3.185 -2.382 2.630
C -2.060 -1.768 1.933
C -1.136 -1.257 1.353
C -0.003 -0.654 0.663
O -0.486 0.311 -0.254
C 0.476 0.953 -0.981
C 1.797 0.750 -0.896
O 2.751 1.396 -1.626
C 2.275 2.356 -2.543
H -3.637 -1.680 3.327
H -3.947 -2.700 1.921
H -2.857 -3.255 3.190
H 0.565 -1.421 0.129
H 0.668 -0.176 1.384
H 0.031 1.667 -1.654
H 2.247 0.038 -0.224
H 3.149 2.774 -3.030
H 1.726 3.150 -2.030
H 1.624 1.896 -3.290

COC(=O)c1ncc(NC(C)=O)nn1:

conformer	shape	ΔE (kcal/mol)
1	C1-O2-C3-O4 0°; O2-C3-C5-N6 -179°; C7-C8-N9-C10 -1°; C8-N9-C10-C11 -179°	0.00
2	C1-O2-C3-O4 0°; O2-C3-C5-N6 179°; C7-C8-N9-C10 -180°; C8-N9-C10-C11 1°	3.92
3	C1-O2-C3-O4 0°; O2-C3-C5-N6 1°; C7-C8-N9-C10 180°; C8-N9-C10-C11 0°	4.41
4	C1-O2-C3-O4 1°; O2-C3-C5-N6 180°; C7-C8-N9-C10 0°; C8-N9-C10-C11 0°	5.25
5	C1-O2-C3-O4 0°; O2-C3-C5-N6 0°; C7-C8-N9-C10 -1°; C8-N9-C10-C11 0°	5.74

CC(=O)N[C@@]1(/C=N\c2ccccc2)CCCCNC1:

conformer	shape	ΔE (kcal/mol)
1	C1-C2-N4-C5 -176°; C2-N4-C5-C6 -61°; N4-C5-C6-N7 164°; C6-N7-C8-C9 -99°	0.00
2	C1-C2-N4-C5 -177°; C2-N4-C5-C6 54°; N4-C5-C6-N7 40°; C6-N7-C8-C9 82°	0.10
3	C1-C2-N4-C5 -172°; C2-N4-C5-C6 -61°; N4-C5-C6-N7 164°; C6-N7-C8-C9 -98°	0.20
4	C1-C2-N4-C5 176°; C2-N4-C5-C6 -65°; N4-C5-C6-N7 -25°; C6-N7-C8-C9 -78°	1.78
5	C1-C2-N4-C5 172°; C2-N4-C5-C6 -177°; N4-C5-C6-N7 33°; C6-N7-C8-C9 79°	1.99